Calculated bond dissociation enthalpy by substituent (isolated molecules, 298.15 K, ±0.5 kcal/mol)

substituent: molecule, product, bond dissociation enthalpy (kcal/mol)
amino: C=CCCCCN, [CH2]C=C + [CH2]CCN, 74.3
mercapto: C=CCCCCS, [CH2]C=C + [CH2]CCS, 74.4
benzyl: C=CCCCCCc1ccccc1, [CH2]C=C + [CH2]CCCc1ccccc1, 74.4
methyl: C=CCCCCC, [CH2]C=C + [CH2]CCC, 74.4
H: C=CCCCC, [CH2]C=C + [CH2]CC, 74.5
ethyl: C=CCCCCCC, [CH2]C=C + [CH2]CCCC, 74.5
aminomethyl: C=CCCCCCN, [CH2]C=C + [CH2]CCCN, 74.5
acetamido: C=CCCCCNC(C)=O, [CH2]C=C + [CH2]CCNC(C)=O, 74.5
cyclopropyl: C=CCCCCC1CC1, [CH2]C=C + [CH2]CCC1CC1, 74.5
isopropyl: C=CCCCCC(C)C, [CH2]C=C + [CH2]CCC(C)C, 74.5
vinyl: C=CCCCCC=C, [CH2]C=C + [CH2]CCC=C, 74.5
hydroxymethyl: C=CCCCCCO, [CH2]C=C + [CH2]CCCO, 74.6
formyl: C=CCCCCC=O, [CH2]C=C + [CH2]CCC=O, 74.6
hydroxy: C=CCCCCO, [CH2]C=C + [CH2]CCO, 74.6
tert-butyl: C=CCCCCC(C)(C)C, [CH2]C=C + [CH2]CCC(C)(C)C, 74.6
dimethylamino: C=CCCCCN(C)C, [CH2]C=C + [CH2]CCN(C)C, 74.7
methylthio: C=CCCCCSC, [CH2]C=C + [CH2]CCSC, 74.7
phenyl: C=CCCCCc1ccccc1, [CH2]C=C + [CH2]CCc1ccccc1, 74.7
fluoro: C=CCCCCF, [CH2]C=C + [CH2]CCF, 74.7
acetyl: C=CCCCCC(C)=O, [CH2]C=C + [CH2]CCC(C)=O, 74.7
methoxy: C=CCCCCOC, [CH2]C=C + [CH2]CCOC, 74.8
carboxy: C=CCCCCC(=O)O, [CH2]C=C + [CH2]CCC(=O)O, 74.8
ethynyl: C#CCCCCC=C, C#CCC[CH2] + [CH2]C=C, 74.8
trifluoromethyl: C=CCCCCC(F)(F)F, [CH2]C=C + [CH2]CCC(F)(F)F, 74.9
acetoxy: C=CCCCCOC(C)=O, [CH2]C=C + [CH2]CCOC(C)=O, 74.9
methoxycarbonyl: C=CCCCCC(=O)OC, [CH2]C=C + [CH2]CCC(=O)OC, 74.9
carbamoyl: C=CCCCCC(N)=O, [CH2]C=C + [CH2]CCC(N)=O, 75.0
chloro: C=CCCCCCl, [CH2]C=C + [CH2]CCCl, 75.0
bromo: C=CCCCCBr, [CH2]C=C + [CH2]CCBr, 75.1
cyano: C=CCCCCC#N, [CH2]C=C + [CH2]CCC#N, 75.2
methylsulfonyl: C=CCCCCS(C)(=O)=O, [CH2]C=C + [CH2]CCS(C)(=O)=O, 75.3
nitro: C=CCCCC[N+](=O)[O-], [CH2]C=C + [CH2]CC[N+](=O)[O-], 75.5

H: Cc1ccncc1, Cc1[c]cncc1 + [H], 113.0
benzyl: Cc1ccnc(Cc2ccccc2)c1, Cc1[c]cnc(Cc2ccccc2)c1 + [H], 113.4
methoxycarbonyl: COC(=O)c1cc(C)ccn1, COC(=O)c1cc(C)[c]cn1 + [H], 113.4
ethyl: CCc1cc(C)ccn1, CCc1cc(C)[c]cn1 + [H], 113.4
isopropyl: Cc1ccnc(C(C)C)c1, Cc1[c]cnc(C(C)C)c1 + [H], 113.4
acetyl: CC(=O)c1cc(C)ccn1, CC(=O)c1cc(C)[c]cn1 + [H], 113.5
tert-butyl: Cc1ccnc(C(C)(C)C)c1, Cc1[c]cnc(C(C)(C)C)c1 + [H], 113.5
formyl: Cc1ccnc(C=O)c1, Cc1[c]cnc(C=O)c1 + [H], 113.5
ethynyl: C#Cc1cc(C)ccn1, C#Cc1cc(C)[c]cn1 + [H], 113.5
cyclopropyl: Cc1ccnc(C2CC2)c1, Cc1[c]cnc(C2CC2)c1 + [H], 113.6
vinyl: C=Cc1cc(C)ccn1, C=Cc1cc(C)[c]cn1 + [H], 113.6
phenyl: Cc1ccnc(-c2ccccc2)c1, Cc1[c]cnc(-c2ccccc2)c1 + [H], 113.6
aminomethyl: Cc1ccnc(CN)c1, Cc1[c]cnc(CN)c1 + [H], 113.6
carbamoyl: Cc1ccnc(C(N)=O)c1, Cc1[c]cnc(C(N)=O)c1 + [H], 113.7
trifluoromethyl: Cc1ccnc(C(F)(F)F)c1, Cc1[c]cnc(C(F)(F)F)c1 + [H], 113.7
methylsulfonyl: Cc1ccnc(S(C)(=O)=O)c1, Cc1[c]cnc(S(C)(=O)=O)c1 + [H], 113.8
cyano: Cc1ccnc(C#N)c1, Cc1[c]cnc(C#N)c1 + [H], 113.8
methylthio: CSc1cc(C)ccn1, CSc1cc(C)[c]cn1 + [H], 113.9
hydroxymethyl: Cc1ccnc(CO)c1, Cc1[c]cnc(CO)c1 + [H], 113.9
mercapto: Cc1ccnc(S)c1, Cc1[c]cnc(S)c1 + [H], 114.0
bromo: Cc1ccnc(Br)c1, Cc1[c]cnc(Br)c1 + [H], 114.0
carboxy: Cc1ccnc(C(=O)O)c1, Cc1[c]cnc(C(=O)O)c1 + [H], 114.1
chloro: Cc1ccnc(Cl)c1, Cc1[c]cnc(Cl)c1 + [H], 114.1
acetoxy: CC(=O)Oc1cc(C)ccn1, CC(=O)Oc1cc(C)[c]cn1 + [H], 114.2
nitro: Cc1ccnc([N+](=O)[O-])c1, Cc1[c]cnc([N+](=O)[O-])c1 + [H], 114.2
acetamido: CC(=O)Nc1cc(C)ccn1, CC(=O)Nc1cc(C)[c]cn1 + [H], 114.3
amino: Cc1ccnc(N)c1, Cc1[c]cnc(N)c1 + [H], 114.3
dimethylamino: Cc1ccnc(N(C)C)c1, Cc1[c]cnc(N(C)C)c1 + [H], 114.5
methoxy: COc1cc(C)ccn1, COc1cc(C)[c]cn1 + [H], 114.5
fluoro: Cc1ccnc(F)c1, Cc1[c]cnc(F)c1 + [H], 114.6
hydroxy: Cc1ccnc(O)c1, Cc1[c]cnc(O)c1 + [H], 114.7

substituent: molecule | product | bond dissociation enthalpy (kcal/mol)
dimethylamino: CN(C)c1cccc(C(=O)O)c1 | CN(C)c1[c]ccc(C(=O)O)c1 + [H] | 111.3
tert-butyl: CC(C)(C)c1cccc(C(=O)O)c1 | CC(C)(C)c1[c]ccc(C(=O)O)c1 + [H] | 111.5
carbamoyl: NC(=O)c1cccc(C(=O)O)c1 | NC(=O)c1[c]ccc(C(=O)O)c1 + [H] | 111.7
isopropyl: CC(C)c1cccc(C(=O)O)c1 | CC(C)c1[c]ccc(C(=O)O)c1 + [H] | 112.2
vinyl: C=Cc1cccc(C(=O)O)c1 | C=Cc1[c]ccc(C(=O)O)c1 + [H] | 112.3
cyclopropyl: O=C(O)c1cccc(C2CC2)c1 | O=C(O)c1cc[c]c(C2CC2)c1 + [H] | 112.4
acetyl: CC(=O)c1cccc(C(=O)O)c1 | CC(=O)c1[c]ccc(C(=O)O)c1 + [H] | 112.6
ethyl: CCc1cccc(C(=O)O)c1 | CCc1[c]ccc(C(=O)O)c1 + [H] | 112.6
phenyl: O=C(O)c1cccc(-c2ccccc2)c1 | O=C(O)c1cc[c]c(-c2ccccc2)c1 + [H] | 112.6
methyl: Cc1cccc(C(=O)O)c1 | Cc1[c]ccc(C(=O)O)c1 + [H] | 112.7
H: benzoic acid, O=C(O)c1ccccc1 | O=C(O)c1cc[c]cc1 + [H] | 112.8
benzyl: O=C(O)c1cccc(Cc2ccccc2)c1 | O=C(O)c1cc[c]c(Cc2ccccc2)c1 + [H] | 112.9
aminomethyl: NCc1cccc(C(=O)O)c1 | NCc1[c]ccc(C(=O)O)c1 + [H] | 113.0
amino: Nc1cccc(C(=O)O)c1 | Nc1[c]ccc(C(=O)O)c1 + [H] | 113.3
methoxy: COc1cccc(C(=O)O)c1 | COc1[c]ccc(C(=O)O)c1 + [H] | 113.4
hydroxymethyl: O=C(O)c1cccc(CO)c1 | O=C(O)c1cc[c]c(CO)c1 + [H] | 113.4
acetamido: CC(=O)Nc1cccc(C(=O)O)c1 | CC(=O)Nc1[c]ccc(C(=O)O)c1 + [H] | 113.4
methylthio: CSc1cccc(C(=O)O)c1 | CSc1[c]ccc(C(=O)O)c1 + [H] | 113.4
mercapto: O=C(O)c1cccc(S)c1 | O=C(O)c1cc[c]c(S)c1 + [H] | 113.5
acetoxy: CC(=O)Oc1cccc(C(=O)O)c1 | CC(=O)Oc1[c]ccc(C(=O)O)c1 + [H] | 113.7
formyl: O=Cc1cccc(C(=O)O)c1 | O=Cc1[c]ccc(C(=O)O)c1 + [H] | 113.9
hydroxy: O=C(O)c1cccc(O)c1 | O=C(O)c1cc[c]c(O)c1 + [H] | 113.9
methoxycarbonyl: COC(=O)c1cccc(C(=O)O)c1 | COC(=O)c1[c]ccc(C(=O)O)c1 + [H] | 114.0
ethynyl: C#Cc1cccc(C(=O)O)c1 | C#Cc1[c]ccc(C(=O)O)c1 + [H] | 114.2
carboxy: O=C(O)c1cccc(C(=O)O)c1 | O=C(O)c1[c]ccc(C(=O)O)c1 + [H] | 114.2
bromo: O=C(O)c1cccc(Br)c1 | O=C(O)c1cc[c]c(Br)c1 + [H] | 114.2
trifluoromethyl: O=C(O)c1cccc(C(F)(F)F)c1 | O=C(O)c1cc[c]c(C(F)(F)F)c1 + [H] | 114.3
chloro: O=C(O)c1cccc(Cl)c1 | O=C(O)c1cc[c]c(Cl)c1 + [H] | 114.6
methylsulfonyl: CS(=O)(=O)c1cccc(C(=O)O)c1 | CS(=O)(=O)c1[c]ccc(C(=O)O)c1 + [H] | 114.7
cyano: N#Cc1cccc(C(=O)O)c1 | N#Cc1[c]ccc(C(=O)O)c1 + [H] | 114.7
fluoro: O=C(O)c1cccc(F)c1 | O=C(O)c1cc[c]c(F)c1 + [H] | 115.4
nitro: O=C(O)c1cccc([N+](=O)[O-])c1 | O=C(O)c1cc[c]c([N+](=O)[O-])c1 + [H] | 115.8